# Calculated bonds broken and formed (gas phase, 298.15 K, bond dissociation enthalpies in kJ/mol, ±2 kJ/mol)

O=C(O)CC(=S)CC1CCC1 + Br (hydrogen bromide) → O=C(O)CBr + S=CCC1CCC1; broken C-C in O=C(O)CC(=S)CC1CCC1 329.2, Br-H in Br (hydrogen bromide) 364.7; formed C-Br in O=C(O)CBr 259.6, C-H in S=CCC1CCC1 383.3; ΔH 693.9 - 642.9 = 51.0 kJ/mol